Computed vibrations (gas phase, harmonic):

COC(=O)[C@@](C)(SC1CCCCC1)c1ccccn1, C15H21NO2S:

Vibrational wavenumbers, cm⁻¹: 18, 42, 51, 61, 76, 118, 134, 143, 172, 174, 210, 228, 234, 247, 249, 280, 300, 313, 325, 360, 393, 402, 413, 435, 447, 492, 514, 581, 622, 643, 731, 758, 763, 776, 800, 802, 840, 867, 870, 885, 907, 910, 916, 939, 983, 1011, 1016, 1027, 1028, 1052, 1065, 1071, 1092, 1101, 1103, 1120, 1122, 1142, 1154, 1164, 1185, 1210, 1222, 1242, 1254, 1280, 1290, 1299, 1305, 1307, 1322, 1338, 1368, 1376, 1380, 1387, 1395, 1408, 1466, 1476, 1480, 1490, 1492, 1494, 1496, 1496, 1498, 1504, 1508, 1509, 1617, 1638, 1780, 3017, 3018, 3020, 3025, 3027, 3048, 3065, 3069, 3075, 3076, 3079, 3085, 3110, 3130, 3148, 3152, 3174, 3179, 3188, 3208, 3213
Zero-point energy: 893.1 kJ/mol
Entropy at 298.15 K (vibrations below 60 cm^-1 counted as 60): 582.8 J/(mol K)
Rotational constants (GHz): 0.436, 0.285, 0.220

COC(=O)[C@@](C)(c1ncns1)c1cccc(F)c1[C@@](C)(CCl)OC, C16H18ClFN2O3S:

Vibrational wavenumbers, cm⁻¹: 32, 44, 63, 64, 78, 86, 98, 107, 122, 141, 163, 173, 184, 193, 215, 225, 228, 242, 252, 274, 285, 296, 303, 325, 334, 346, 359, 382, 387, 402, 429, 445, 462, 541, 556, 564, 585, 594, 648, 660, 686, 720, 741, 765, 772, 774, 783, 798, 828, 844, 883, 896, 916, 924, 926, 942, 962, 988, 1030, 1050, 1071, 1074, 1098, 1123, 1136, 1149, 1179, 1184, 1185, 1196, 1206, 1219, 1227, 1233, 1249, 1260, 1278, 1291, 1308, 1310, 1324, 1336, 1401, 1411, 1427, 1469, 1472, 1477, 1483, 1493, 1496, 1501, 1506, 1507, 1512, 1512, 1517, 1522, 1529, 1623, 1657, 1772, 3035, 3049, 3063, 3064, 3110, 3112, 3136, 3141, 3143, 3146, 3147, 3180, 3180, 3195, 3200, 3220, 3224, 3252
Zero-point energy: 853.2 kJ/mol
Entropy at 298.15 K (vibrations below 60 cm^-1 counted as 60): 666.0 J/(mol K)
Rotational constants (GHz): 0.258, 0.216, 0.182